Bond dissociation enthalpies (calculated, gas phase, 298.15 K, machine-learned potential, ±0.6 kcal/mol)

CC(=O)Nc1cscc1OC(C)=O

| bond | radicals formed | bond dissociation enthalpy (kcal/mol) |
| --- | --- | --- |
| C-H | CC(=O)Nc1[c]scc1OC(C)=O + [H] (hydrogen atom) | 118.8 |
| C-H | CC(=O)Nc1cs[c]c1OC(C)=O + [H] (hydrogen atom) | 118.2 |
| C-N | CC([NH])=O + CC(=O)Oc1[c]csc1 | 114.0 |
| C-O | CC(=O)Nc1[c]csc1 + CC([O])=O | 101.8 |
| C-H | [CH2]C(=O)Oc1cscc1NC(C)=O + [H] (hydrogen atom) | 98.2 |
| C-H | [CH2]C(=O)Nc1cscc1OC(C)=O + [H] (hydrogen atom) | 97.8 |
| N-H | CC(=O)[N]c1cscc1OC(C)=O + [H] (hydrogen atom) | 95.9 |
| C-C | CC(=O)Nc1cscc1O[C]=O + [CH3] (methyl radical) | 94.4 |
| C-C | [CH3] (methyl radical) + CC(=O)Oc1cscc1N[C]=O | 89.0 |
| C-N | C[C]=O (acetyl radical) + CC(=O)Oc1cscc1[NH] | 82.3 |
| C-O | CC(=O)Nc1cscc1[O] + C[C]=O (acetyl radical) | 67.1 |

CC(=O)Nc1cscc1S(C)(=O)=O

| bond | radicals formed | bond dissociation enthalpy (kcal/mol) |
| --- | --- | --- |
| C-H | CC(=O)Nc1cs[c]c1S(C)(=O)=O + [H] (hydrogen atom) | 119.8 |
| C-H | CC(=O)Nc1[c]scc1S(C)(=O)=O + [H] (hydrogen atom) | 118.4 |
| C-N | CC([NH])=O + CS(=O)(=O)c1[c]csc1 | 117.5 |
| C-H | [CH2]S(=O)(=O)c1cscc1NC(C)=O + [H] (hydrogen atom) | 104.3 |
| N-H | CC(=O)[N]c1cscc1S(C)(=O)=O + [H] (hydrogen atom) | 99.7 |
| C-H | [CH2]C(=O)Nc1cscc1S(C)(=O)=O + [H] (hydrogen atom) | 97.8 |
| C-C | [CH3] (methyl radical) + CS(=O)(=O)c1cscc1N[C]=O | 90.0 |
| C-S | CC(=O)Nc1[c]csc1 + C[S](=O)=O | 89.0 |
| C-N | C[C]=O (acetyl radical) + CS(=O)(=O)c1cscc1[NH] | 86.8 |
| C-S | CC(=O)Nc1cscc1[S](=O)=O + [CH3] (methyl radical) | 73.2 |

CC(=O)Oc1cscc1-c1ccccc1

| bond | radicals formed | bond dissociation enthalpy (kcal/mol) |
| --- | --- | --- |
| C-C | CC(=O)Oc1[c]csc1 + [c]1ccccc1 (phenyl radical) | 121.9 |
| C-H | CC(=O)Oc1[c]scc1-c1ccccc1 + [H] (hydrogen atom) | 118.2 |
| C-H | CC(=O)Oc1cs[c]c1-c1ccccc1 + [H] (hydrogen atom) | 117.9 |
| C-H | CC(=O)Oc1cscc1-c1[c]cccc1 + [H] (hydrogen atom) | 113.2 |
| C-H | CC(=O)Oc1cscc1-c1cc[c]cc1 + [H] (hydrogen atom) | 112.9 |
| C-H | CC(=O)Oc1cscc1-c1c[c]ccc1 + [H] (hydrogen atom) | 112.7 |
| C-O | CC([O])=O + [c]1cscc1-c1ccccc1 | 100.5 |
| C-H | [CH2]C(=O)Oc1cscc1-c1ccccc1 + [H] (hydrogen atom) | 98.6 |
| C-C | [CH3] (methyl radical) + O=[C]Oc1cscc1-c1ccccc1 | 94.4 |
| C-O | C[C]=O (acetyl radical) + [O]c1cscc1-c1ccccc1 | 71.7 |

CC(=O)Oc1cscc1C(=O)O

| bond | radicals formed | bond dissociation enthalpy (kcal/mol) |
| --- | --- | --- |
| C-H | CC(=O)Oc1[c]scc1C(=O)O + [H] (hydrogen atom) | 120.1 |
| C-H | CC(=O)Oc1cs[c]c1C(=O)O + [H] (hydrogen atom) | 118.9 |
| O-H | CC(=O)Oc1cscc1C([O])=O + [H] (hydrogen atom) | 110.7 |
| C-C | CC(=O)Oc1[c]csc1 + O=[C]O | 110.4 |
| C-O | CC(=O)Oc1cscc1[C]=O + [OH] (hydroxyl radical) | 109.5 |
| C-O | CC([O])=O + O=C(O)c1[c]csc1 | 101.8 |
| C-H | [CH2]C(=O)Oc1cscc1C(=O)O + [H] (hydrogen atom) | 99.2 |
| C-C | [CH3] (methyl radical) + O=[C]Oc1cscc1C(=O)O | 96.2 |
| C-O | C[C]=O (acetyl radical) + [O]c1cscc1C(=O)O | 71.8 |

CC(=O)Oc1cscc1C=O

| bond | radicals formed | bond dissociation enthalpy (kcal/mol) |
| --- | --- | --- |
| C-H | CC(=O)Oc1[c]scc1C=O + [H] (hydrogen atom) | 118.7 |
| C-H | CC(=O)Oc1cs[c]c1C=O + [H] (hydrogen atom) | 118.2 |
| C-C | CC(=O)Oc1[c]csc1 + [CH]=O (formyl radical) | 102.5 |
| C-O | CC([O])=O + O=Cc1[c]csc1 | 101.7 |
| C-H | [CH2]C(=O)Oc1cscc1C=O + [H] (hydrogen atom) | 99.2 |
| C-C | [CH3] (methyl radical) + O=[C]Oc1cscc1C=O | 95.8 |
| C-H | CC(=O)Oc1cscc1[C]=O + [H] (hydrogen atom) | 90.9 |
| C-O | C[C]=O (acetyl radical) + [O]c1cscc1C=O | 73.8 |

CC(=O)Oc1cscc1CN

| bond | radicals formed | bond dissociation enthalpy (kcal/mol) |
| --- | --- | --- |
| C-H | CC(=O)Oc1[c]scc1CN + [H] (hydrogen atom) | 117.8 |
| C-H | CC(=O)Oc1cs[c]c1CN + [H] (hydrogen atom) | 117.5 |
| C-O | CC([O])=O + NCc1[c]csc1 | 101.6 |
| N-H | CC(=O)Oc1cscc1C[NH] + [H] (hydrogen atom) | 100.5 |
| C-C | CC(=O)Oc1[c]csc1 + [CH2]N | 100.1 |
| C-H | [CH2]C(=O)Oc1cscc1CN + [H] (hydrogen atom) | 98.1 |
| C-C | [CH3] (methyl radical) + NCc1cscc1O[C]=O | 94.2 |
| C-H | CC(=O)Oc1cscc1[CH]N + [H] (hydrogen atom) | 81.4 |
| C-N | [CH2]c1cscc1OC(C)=O + [NH2] (amino radical) | 74.0 |
| C-O | C[C]=O (acetyl radical) + NCc1cscc1[O] | 71.0 |

CC(=O)Oc1cscc1Cc1ccccc1

| bond | radicals formed | bond dissociation enthalpy (kcal/mol) |
| --- | --- | --- |
| C-H | CC(=O)Oc1[c]scc1Cc1ccccc1 + [H] (hydrogen atom) | 118.8 |
| C-H | CC(=O)Oc1cs[c]c1Cc1ccccc1 + [H] (hydrogen atom) | 117.7 |
| C-H | CC(=O)Oc1cscc1Cc1cc[c]cc1 + [H] (hydrogen atom) | 112.9 |
| C-H | CC(=O)Oc1cscc1Cc1[c]cccc1 + [H] (hydrogen atom) | 112.6 |
| C-H | CC(=O)Oc1cscc1Cc1c[c]ccc1 + [H] (hydrogen atom) | 112.5 |
| C-O | CC([O])=O + [c]1cscc1Cc1ccccc1 | 102.5 |
| C-H | [CH2]C(=O)Oc1cscc1Cc1ccccc1 + [H] (hydrogen atom) | 99.0 |
| C-C | CC(=O)Oc1[c]csc1 + [CH2]c1ccccc1 (benzyl radical) | 96.7 |
| C-C | [CH3] (methyl radical) + O=[C]Oc1cscc1Cc1ccccc1 | 95.3 |
| C-C | [CH2]c1cscc1OC(C)=O + [c]1ccccc1 (phenyl radical) | 92.5 |
| C-H | CC(=O)Oc1cscc1[CH]c1ccccc1 + [H] (hydrogen atom) | 85.8 |
| C-O | C[C]=O (acetyl radical) + [O]c1cscc1Cc1ccccc1 | 72.6 |

CC(=O)Oc1cscc1Cl

| bond | radicals formed | bond dissociation enthalpy (kcal/mol) |
| --- | --- | --- |
| C-H | CC(=O)Oc1cs[c]c1Cl + [H] (hydrogen atom) | 119.6 |
| C-H | CC(=O)Oc1[c]scc1Cl + [H] (hydrogen atom) | 117.9 |
| C-O | CC([O])=O + Clc1[c]csc1 | 101.7 |
| C-H | [CH2]C(=O)Oc1cscc1Cl + [H] (hydrogen atom) | 98.2 |
| C-Cl | CC(=O)Oc1[c]csc1 + [Cl] (chlorine atom) | 98.2 |
| C-C | [CH3] (methyl radical) + O=[C]Oc1cscc1Cl | 95.2 |
| C-O | C[C]=O (acetyl radical) + [O]c1cscc1Cl | 72.6 |